Computed bonds broken and formed (gas phase, 298.15 K, bond dissociation enthalpies in kcal/mol, ±0.5 kcal/mol)

N#Cc1cccnc1C1CC1 + N → N#CN + c1ccc(C2CC2)nc1: ΔH 12.8 kcal/mol
  broken: C-C in N#Cc1cccnc1C1CC1 133.7, N-H in N 107.2
  formed: C-N in N#CN 116.9, C-H in c1ccc(C2CC2)nc1 111.2

N#Cc1cccnc1C=O + ClCl → N#Cc1cccnc1Cl + O=CCl: ΔH -25.9 kcal/mol
  broken: C-C in N#Cc1cccnc1C=O 91.3, Cl-Cl in ClCl 57.8
  formed: C-Cl in N#Cc1cccnc1Cl 92.1, C-Cl in O=CCl 82.9